## Conformers (calculated, gas phase, atoms numbered as in the SMILES, hydrogens last, machine-learned potential, ±0.4 kJ/mol)

### O=C(O)[C@@H]1C=N1

conformer  shape                                                                 energy above the lowest (kJ/mol)
1          O1-C2-O3-H7 0°; O1-C2-C4-C5 19°                                       0.0
2          O1-C2-O3-H7 -1°; O1-C2-C4-C5 -158°                                    1.5
3          O1-C2-O3-H7 -172°; O1-C2-C4-C5 -134°; hydrogen bond O3-H···N6 2.18 Å  13.6

9
O=C(O)[C@@H]1C=N1 conformer 1, 0.0 kJ/mol
O 1.57 0.53 -0.50
C 0.71 -0.30 -0.43
O 0.76 -1.49 -1.05
C -0.55 -0.15 0.34
C -0.98 1.18 0.71
N -0.42 0.62 1.67
H 1.60 -1.51 -1.53
H -1.24 -0.99 0.34
H -1.45 2.11 0.45

9
O=C(O)[C@@H]1C=N1 conformer 2, 1.5 kJ/mol
O -1.01 0.64 1.78
C -0.24 0.40 0.89
O 1.10 0.57 0.99
C -0.65 -0.13 -0.44
C 0.29 -0.83 -1.30
N 0.15 0.36 -1.68
H 1.25 0.93 1.87
H -1.71 -0.23 -0.56
H 0.82 -1.73 -1.56

9
O=C(O)[C@@H]1C=N1 conformer 3, 13.6 kJ/mol
O 1.13 1.14 -1.61
C 0.53 0.85 -0.61
O -0.10 1.78 0.13
C 0.42 -0.55 -0.12
C -0.84 -1.10 0.31
N -0.16 -0.76 1.30
H -0.42 1.38 0.95
H 1.23 -1.20 -0.43
H -1.80 -1.53 0.08

### C[Si](C)(CC(F)F)c1nnns1

conformer  shape                                                    energy above the lowest (kJ/mol)
1          C1-Si2-C4-C5 -63°; Si2-C4-C5-F6 172°; C1-Si2-C8-N9 127°  0.0
2          C1-Si2-C4-C5 64°; Si2-C4-C5-F6 59°; C1-Si2-C8-N9 119°    1.3
3          C1-Si2-C4-C5 84°; Si2-C4-C5-F6 -52°; C1-Si2-C8-N9 168°   1.9
4          C1-Si2-C4-C5 162°; Si2-C4-C5-F6 174°; C1-Si2-C8-N9 -37°  3.0
5          C1-Si2-C4-C5 163°; Si2-C4-C5-F6 172°; C1-Si2-C8-N9 33°   4.3

### CSc1ccnnc1

conformer  shape              energy above the lowest (kJ/mol)
1          C1-S2-C3-C4 1°     0.0
2          C1-S2-C3-C4 -179°  1.1

14
CSc1ccnnc1 conformer 1, 0.0 kJ/mol
C 0.27 1.38 2.04
S 0.30 -0.40 1.87
C 0.04 -0.61 0.16
C -0.12 0.40 -0.77
C -0.31 0.00 -2.10
N -0.35 -1.26 -2.51
N -0.19 -2.23 -1.61
C -0.01 -1.92 -0.34
H 0.42 1.58 3.10
H -0.70 1.78 1.75
H 1.06 1.85 1.47
H -0.10 1.44 -0.52
H -0.44 0.74 -2.88
H 0.12 -2.77 0.33

14
CSc1ccnnc1 conformer 2, 1.1 kJ/mol
C 2.14 -0.66 -1.29
S 1.80 0.45 0.08
C 0.08 0.27 0.30
C -0.55 1.01 1.29
C -1.92 0.85 1.44
N -2.66 0.03 0.69
N -2.06 -0.68 -0.25
C -0.74 -0.57 -0.44
H 1.93 -1.69 -1.03
H 3.20 -0.55 -1.49
H 1.58 -0.36 -2.18
H 0.00 1.69 1.93
H -2.46 1.40 2.19
H -0.36 -1.19 -1.23

### FCc1ccc(C(F)(F)F)[nH]1

conformer  shape                               energy above the lowest (kJ/mol)
1          F1-C2-C3-C4 121°; C5-C6-C7-F8 114°  0.0
2          F1-C2-C3-C4 11°; C5-C6-C7-F8 8°     11.1

16
FCc1ccc(C(F)(F)F)[nH]1 conformer 1, 0.0 kJ/mol
F -1.95 -2.51 0.12
C -0.60 -2.46 -0.22
C -0.03 -1.13 0.10
C 1.01 -0.78 0.93
C 1.16 0.63 0.86
C 0.19 1.08 -0.00
C -0.12 2.46 -0.45
F 0.12 2.64 -1.75
F -1.42 2.76 -0.27
F 0.60 3.35 0.22
N -0.51 0.01 -0.47
H -0.08 -3.23 0.35
H -0.53 -2.68 -1.28
H 1.59 -1.46 1.52
H 1.87 1.24 1.38
H -1.33 0.06 -1.06

16
FCc1ccc(C(F)(F)F)[nH]1 conformer 2, 11.1 kJ/mol
F -2.23 -0.88 2.48
C -1.47 -1.45 1.48
C -0.68 -0.38 0.80
C -0.47 0.93 1.15
C 0.39 1.50 0.18
C 0.67 0.51 -0.73
C 1.50 0.54 -1.96
F 2.15 1.69 -2.07
F 2.41 -0.46 -1.97
F 0.76 0.37 -3.07
N 0.02 -0.63 -0.35
H -0.83 -2.20 1.94
H -2.15 -1.94 0.79
H -0.90 1.41 2.01
H 0.75 2.51 0.13
H 0.07 -1.51 -0.83

### CC(C)/C=C/OS(C)(=O)=O

conformer  shape                                                  energy above the lowest (kJ/mol)
1          C1-C2-C4-C5 126°; C4-C5-O6-S7 148°; C5-O6-S7-C8 -79°   0.0
2          C1-C2-C4-C5 120°; C4-C5-O6-S7 -146°; C5-O6-S7-C8 79°   0.0
3          C1-C2-C4-C5 121°; C4-C5-O6-S7 145°; C5-O6-S7-C8 168°   3.5
4          C1-C2-C4-C5 -2°; C4-C5-O6-S7 177°; C5-O6-S7-C8 179°    6.0
5          C1-C2-C4-C5 -119°; C4-C5-O6-S7 -1°; C5-O6-S7-C8 -180°  8.0

### CC(C)/C=C\OS(C)(=O)=O

conformer  shape                                                   energy above the lowest (kJ/mol)
1          C1-C2-C4-C5 -112°; C4-C5-O6-S7 -144°; C5-O6-S7-C8 79°   0.0
2          C1-C2-C4-C5 125°; C4-C5-O6-S7 104°; C5-O6-S7-C8 170°    3.6
3          C1-C2-C4-C5 117°; C4-C5-O6-S7 -140°; C5-O6-S7-C8 -159°  4.7
4          C1-C2-C4-C5 -117°; C4-C5-O6-S7 92°; C5-O6-S7-C8 77°     5.5